## Calculated conformers (gas phase, atoms numbered as in the SMILES, hydrogens last, ±0.4 kJ/mol)

### CC(C)(C)C=C=CCC(=O)O

{"conformer": "1", "shape": "C1-C2-C5-C6 123°; C6-C7-C8-C9 127°; C7-C8-C9-O10 12°; C8-C9-O11-H25 -179°", "delta_e_kj_per_mol": 0.00}
{"conformer": "2", "shape": "C1-C2-C5-C6 121°; C6-C7-C8-C9 122°; C7-C8-C9-O10 9°; C8-C9-O11-H25 -179°", "delta_e_kj_per_mol": 0.12}
{"conformer": "3", "shape": "C1-C2-C5-C6 -122°; C6-C7-C8-C9 131°; C7-C8-C9-O10 13°; C8-C9-O11-H25 -178°", "delta_e_kj_per_mol": 0.54}
{"conformer": "4", "shape": "C1-C2-C5-C6 122°; C6-C7-C8-C9 111°; C7-C8-C9-O10 -111°; C8-C9-O11-H25 -178°", "delta_e_kj_per_mol": 0.86}

### C=CCC(=O)Cl

{"conformer": "1", "shape": "C1-C2-C3-C4 -126°; C2-C3-C4-O5 -4°", "delta_e_kj_per_mol": 0.00}
{"conformer": "2", "shape": "C1-C2-C3-C4 117°; C2-C3-C4-O5 -115°", "delta_e_kj_per_mol": 1.18}
{"conformer": "3", "shape": "C1-C2-C3-C4 116°; C2-C3-C4-O5 102°", "delta_e_kj_per_mol": 2.51}
{"conformer": "4", "shape": "C1-C2-C3-C4 -9°; C2-C3-C4-O5 98°", "delta_e_kj_per_mol": 5.56}

### CC[C@@H]1NC(=O)[C@@H]1CCO

{"conformer": "1", "shape": "C1-C2-C3-N4 -69°; C5-C7-C8-C9 69°; C7-C8-C9-O10 -74°; C8-C9-O10-H23 58°; hydrogen bond O10-H···O6 1.93 Å", "delta_e_kj_per_mol": 0.00}
{"conformer": "2", "shape": "C1-C2-C3-N4 -178°; C5-C7-C8-C9 68°; C7-C8-C9-O10 -75°; C8-C9-O10-H23 60°; hydrogen bond O10-H···O6 1.92 Å", "delta_e_kj_per_mol": 1.82}
{"conformer": "3", "shape": "C1-C2-C3-N4 30°; C5-C7-C8-C9 63°; C7-C8-C9-O10 -75°; C8-C9-O10-H23 63°; hydrogen bond O10-H···O6 1.92 Å", "delta_e_kj_per_mol": 9.14}
{"conformer": "4", "shape": "C1-C2-C3-N4 -69°; C5-C7-C8-C9 76°; C7-C8-C9-O10 66°; C8-C9-O10-H23 -167°", "delta_e_kj_per_mol": 11.35}
{"conformer": "5", "shape": "C1-C2-C3-N4 -70°; C5-C7-C8-C9 166°; C7-C8-C9-O10 59°; C8-C9-O10-H23 -178°", "delta_e_kj_per_mol": 12.86}

### CC(=O)N[C@@H]1CCC[C@H]1F

{"conformer": "1", "shape": "C1-C2-N4-C5 -175°; C2-N4-C5-C6 66°", "delta_e_kj_per_mol": 0.00}
{"conformer": "2", "shape": "C1-C2-N4-C5 175°; C2-N4-C5-C6 -170°", "delta_e_kj_per_mol": 2.72}
{"conformer": "3", "shape": "C1-C2-N4-C5 176°; C2-N4-C5-C6 59°", "delta_e_kj_per_mol": 3.87}
{"conformer": "4", "shape": "C1-C2-N4-C5 -173°; C2-N4-C5-C6 -73°", "delta_e_kj_per_mol": 7.03}
{"conformer": "5", "shape": "C1-C2-N4-C5 176°; C2-N4-C5-C6 -78°", "delta_e_kj_per_mol": 8.56}

### COCC/C(=N/O)C(C)C

{"conformer": "1", "shape": "C1-O2-C3-C4 180°; O2-C3-C4-C5 -178°; C3-C4-C5-N6 -5°; C5-N6-O7-H18 179°; C4-C5-C8-C9 33°", "delta_e_kj_per_mol": 0.00}
{"conformer": "2", "shape": "C1-O2-C3-C4 178°; O2-C3-C4-C5 -72°; C3-C4-C5-N6 -98°; C5-N6-O7-H18 177°; C4-C5-C8-C9 -99°", "delta_e_kj_per_mol": 1.12}
{"conformer": "3", "shape": "C1-O2-C3-C4 178°; O2-C3-C4-C5 179°; C3-C4-C5-N6 106°; C5-N6-O7-H18 -177°; C4-C5-C8-C9 -26°", "delta_e_kj_per_mol": 2.97}
{"conformer": "4", "shape": "C1-O2-C3-C4 179°; O2-C3-C4-C5 -58°; C3-C4-C5-N6 115°; C5-N6-O7-H18 -180°; C4-C5-C8-C9 94°", "delta_e_kj_per_mol": 4.59}
{"conformer": "5", "shape": "C1-O2-C3-C4 -180°; O2-C3-C4-C5 -180°; C3-C4-C5-N6 0°; C5-N6-O7-H18 180°; C4-C5-C8-C9 116°", "delta_e_kj_per_mol": 5.88}

### COCC/C(=N\O)C(C)C

{"conformer": "1", "shape": "C1-O2-C3-C4 -176°; O2-C3-C4-C5 -177°; C3-C4-C5-N6 -76°; C5-N6-O7-H18 -178°; C4-C5-C8-C9 -56°", "delta_e_kj_per_mol": 0.00}
{"conformer": "2", "shape": "C1-O2-C3-C4 -178°; O2-C3-C4-C5 67°; C3-C4-C5-N6 72°; C5-N6-O7-H18 178°; C4-C5-C8-C9 61°", "delta_e_kj_per_mol": 0.27}
{"conformer": "3", "shape": "C1-O2-C3-C4 -178°; O2-C3-C4-C5 -175°; C3-C4-C5-N6 -80°; C5-N6-O7-H18 -179°; C4-C5-C8-C9 74°", "delta_e_kj_per_mol": 1.49}
{"conformer": "4", "shape": "C1-O2-C3-C4 -75°; O2-C3-C4-C5 -176°; C3-C4-C5-N6 -77°; C5-N6-O7-H18 -179°; C4-C5-C8-C9 -56°", "delta_e_kj_per_mol": 3.24}
{"conformer": "5", "shape": "C1-O2-C3-C4 79°; O2-C3-C4-C5 -180°; C3-C4-C5-N6 -76°; C5-N6-O7-H18 -178°; C4-C5-C8-C9 -56°", "delta_e_kj_per_mol": 5.07}